Conformers, computed (gas phase, atoms numbered as in the SMILES, hydrogens last, ±0.1 kcal/mol):

NCCNc1cccc(S)c1

conformer,shape,ΔE (kcal/mol)
1,H12-N1-C2-C3 170°; N1-C2-C3-N4 -58°; C2-C3-N4-C5 174°; C3-N4-C5-C6 -164°; C8-C9-S10-H22 7°,0.00
2,H12-N1-C2-C3 -72°; N1-C2-C3-N4 -57°; C2-C3-N4-C5 172°; C3-N4-C5-C6 -162°; C8-C9-S10-H22 -178°,0.17
3,H12-N1-C2-C3 79°; N1-C2-C3-N4 62°; C2-C3-N4-C5 69°; C3-N4-C5-C6 -156°; C8-C9-S10-H22 8°,1.34
4,H12-N1-C2-C3 62°; N1-C2-C3-N4 -61°; C2-C3-N4-C5 -89°; C3-N4-C5-C6 -168°; C8-C9-S10-H22 -172°,1.80
5,H12-N1-C2-C3 179°; N1-C2-C3-N4 -61°; C2-C3-N4-C5 -93°; C3-N4-C5-C6 19°; C8-C9-S10-H22 174°,1.87

CC[C@@H]1C=CCC[C@@H]1CCO

conformer,shape,ΔE (kcal/mol)
1,C1-C2-C3-C4 -176°; C7-C8-C9-C10 55°; C8-C9-C10-O11 58°; C9-C10-O11-H29 180°,0.00
2,C1-C2-C3-C4 -176°; C7-C8-C9-C10 55°; C8-C9-C10-O11 60°; C9-C10-O11-H29 -66°,0.29
3,C1-C2-C3-C4 -56°; C7-C8-C9-C10 71°; C8-C9-C10-O11 61°; C9-C10-O11-H29 179°,0.67
4,C1-C2-C3-C4 -56°; C7-C8-C9-C10 74°; C8-C9-C10-O11 61°; C9-C10-O11-H29 64°,0.71
5,C1-C2-C3-C4 -57°; C7-C8-C9-C10 177°; C8-C9-C10-O11 -173°; C9-C10-O11-H29 -60°,0.78